**Computed conformers (gas phase, atoms numbered as in the SMILES, hydrogens last, from a machine-learned potential, ±0.1 kcal/mol)**

**FC(F)c1ccccc1C#C[C@H]1CC[C@H]2[C@@H](CN[C@@H]3CCN[C@H]23)C1**

conformer	shape	relative energy (kcal/mol)
1	F1-C2-C4-C5 -23°	0.00
2	F1-C2-C4-C5 -23°	0.08
3	F1-C2-C4-C5 -90°	0.13
4	F1-C2-C4-C5 -83°	1.09
5	F1-C2-C4-C5 21°	1.11

**COC(=O)/C=C/CNC(C)=O**

conformer	shape	relative energy (kcal/mol)
1	C1-O2-C3-O4 1°; O2-C3-C5-C6 178°; C5-C6-C7-N8 -7°; C6-C7-N8-C9 100°; C7-N8-C9-C10 -179°	0.00
2	C1-O2-C3-O4 1°; O2-C3-C5-C6 177°; C5-C6-C7-N8 -123°; C6-C7-N8-C9 -117°; C7-N8-C9-C10 178°	0.36
3	C1-O2-C3-O4 0°; O2-C3-C5-C6 2°; C5-C6-C7-N8 -5°; C6-C7-N8-C9 103°; C7-N8-C9-C10 -178°	0.58
4	C1-O2-C3-O4 0°; O2-C3-C5-C6 0°; C5-C6-C7-N8 -122°; C6-C7-N8-C9 -89°; C7-N8-C9-C10 175°	0.72
5	C1-O2-C3-O4 0°; O2-C3-C5-C6 -179°; C5-C6-C7-N8 -109°; C6-C7-N8-C9 83°; C7-N8-C9-C10 -176°	0.83

**COC(=O)/C=C\CNC(C)=O**

conformer	shape	relative energy (kcal/mol)
1	C1-O2-C3-O4 0°; O2-C3-C5-C6 170°; C5-C6-C7-N8 72°; C6-C7-N8-C9 76°; C7-N8-C9-C10 -174°; hydrogen bond N8-H···O4 2.26 Å	0.00
2	C1-O2-C3-O4 1°; O2-C3-C5-C6 167°; C5-C6-C7-N8 74°; C6-C7-N8-C9 78°; C7-N8-C9-C10 -177°; hydrogen bond N8-H···O4 2.27 Å	0.04
3	C1-O2-C3-O4 0°; O2-C3-C5-C6 -175°; C5-C6-C7-N8 139°; C6-C7-N8-C9 77°; C7-N8-C9-C10 180°	1.49
4	C1-O2-C3-O4 1°; O2-C3-C5-C6 178°; C5-C6-C7-N8 173°; C6-C7-N8-C9 71°; C7-N8-C9-C10 179°	1.88

**O=C(N[C@H]1[C@H](Br)CC[C@]2(F)S[C@H]12)[C@@]12NCC[C@H]1CCN2**

conformer	shape	relative energy (kcal/mol)
1	O1-C2-N3-C4 -9°; C2-N3-C4-C5 -60°; O1-C2-C13-N14 -159°	0.00
2	O1-C2-N3-C4 5°; C2-N3-C4-C5 163°; O1-C2-C13-N14 -165°; hydrogen bond N3-H···N14 2.06 Å	1.20
3	O1-C2-N3-C4 4°; C2-N3-C4-C5 134°; O1-C2-C13-N14 -170°; hydrogen bond N3-H···N14 2.03 Å	1.35
4	O1-C2-N3-C4 -2°; C2-N3-C4-C5 78°; O1-C2-C13-N14 -168°; hydrogen bond N3-H···N14 2.05 Å	5.22

**O=C(N[C@H]1[C@H](Br)CC[C@]2(F)S[C@H]12)[C@@]12NCC[C@@H]1CCN2**

conformer	shape	relative energy (kcal/mol)
1	O1-C2-N3-C4 9°; C2-N3-C4-C5 137°; O1-C2-C13-N14 159°; hydrogen bond N3-H···N14 2.13 Å	0.00
2	O1-C2-N3-C4 -7°; C2-N3-C4-C5 -62°; O1-C2-C13-N14 -35°; hydrogen bond N3-H···N20 2.12 Å	3.18
3	O1-C2-N3-C4 2°; C2-N3-C4-C5 78°; O1-C2-C13-N14 -165°; hydrogen bond N3-H···N14 2.09 Å	5.68
4	O1-C2-N3-C4 3°; C2-N3-C4-C5 77°; O1-C2-C13-N14 -164°; hydrogen bond N3-H···N14 2.09 Å	6.49
5	O1-C2-N3-C4 -11°; C2-N3-C4-C5 -61°; O1-C2-C13-N14 2°	7.08

**C[Si](C)(C)/C(=N\O)c1nnn[nH]1**

conformer	shape	relative energy (kcal/mol)
1	C1-Si2-C5-N6 0°; C5-N6-O7-H22 -180°; Si2-C5-C8-N9 0°	0.00
2	C1-Si2-C5-N6 -61°; C5-N6-O7-H22 180°; Si2-C5-C8-N9 -3°	0.20